## Conformers (computed, gas phase, atoms numbered as in the SMILES, hydrogens last, machine-learned potential, ±0.4 kJ/mol)

### OB(O)CC(O)(O)S

| conformer | shape | energy above the lowest (kJ/mol) |
| --- | --- | --- |
| 1 | H9-O1-B2-O3 -1°; O1-B2-O3-H10 178°; O1-B2-C4-C5 152°; B2-C4-C5-O6 176°; C4-C5-O6-H13 175°; hydrogen bond O3-H···O7 1.99 Å | 0.0 |
| 2 | H9-O1-B2-O3 179°; O1-B2-O3-H10 -178°; O1-B2-C4-C5 46°; B2-C4-C5-O6 174°; C4-C5-O6-H13 163° | 12.8 |
| 3 | H9-O1-B2-O3 1°; O1-B2-O3-H10 2°; O1-B2-C4-C5 -156°; B2-C4-C5-O6 54°; C4-C5-O6-H13 -162° | 20.7 |
| 4 | H9-O1-B2-O3 -1°; O1-B2-O3-H10 -5°; O1-B2-C4-C5 133°; B2-C4-C5-O6 -52°; C4-C5-O6-H13 -77°; hydrogen bond O7-H···O3 2.01 Å | 20.8 |

### OC(O)(Br)CCCl

| conformer | shape | energy above the lowest (kJ/mol) |
| --- | --- | --- |
| 1 | H8-O1-C2-O3 -172°; O1-C2-O3-H9 -42°; O1-C2-C5-C6 69°; C2-C5-C6-Cl7 -62° | 0.0 |
| 2 | H8-O1-C2-O3 47°; O1-C2-O3-H9 80°; O1-C2-C5-C6 -52°; C2-C5-C6-Cl7 -67° | 8.3 |
| 3 | H8-O1-C2-O3 56°; O1-C2-O3-H9 -83°; O1-C2-C5-C6 51°; C2-C5-C6-Cl7 -179° | 9.5 |
| 4 | H8-O1-C2-O3 70°; O1-C2-O3-H9 -68°; O1-C2-C5-C6 -63°; C2-C5-C6-Cl7 180° | 10.5 |

### OC(O)(Br)COc1ccccc1

| conformer | shape | energy above the lowest (kJ/mol) |
| --- | --- | --- |
| 1 | H13-O1-C2-O3 -54°; O1-C2-O3-H14 -171°; O1-C2-C5-O6 172°; C2-C5-O6-C7 178°; C5-O6-C7-C8 3° | 0.0 |
| 2 | H13-O1-C2-O3 -45°; O1-C2-O3-H14 -80°; O1-C2-C5-O6 72°; C2-C5-O6-C7 -180°; C5-O6-C7-C8 178° | 7.0 |
| 3 | H13-O1-C2-O3 83°; O1-C2-O3-H14 42°; O1-C2-C5-O6 49°; C2-C5-O6-C7 104°; C5-O6-C7-C8 161° | 8.4 |
| 4 | H13-O1-C2-O3 52°; O1-C2-O3-H14 171°; O1-C2-C5-O6 -170°; C2-C5-O6-C7 -173°; C5-O6-C7-C8 -92° | 8.6 |

### OC(O)(Br)CS

| conformer | shape | energy above the lowest (kJ/mol) |
| --- | --- | --- |
| 1 | H7-O1-C2-O3 -169°; O1-C2-O3-H8 -47°; O1-C2-C5-S6 48°; C2-C5-S6-H11 70° | 0.0 |
| 2 | H7-O1-C2-O3 46°; O1-C2-O3-H8 78°; O1-C2-C5-S6 -70°; C2-C5-S6-H11 65° | 6.3 |
| 3 | H7-O1-C2-O3 71°; O1-C2-O3-H8 45°; O1-C2-C5-S6 55°; C2-C5-S6-H11 -104° | 13.4 |
| 4 | H7-O1-C2-O3 81°; O1-C2-O3-H8 -66°; O1-C2-C5-S6 57°; C2-C5-S6-H11 -64° | 19.3 |
| 5 | H7-O1-C2-O3 60°; O1-C2-O3-H8 53°; O1-C2-C5-S6 59°; C2-C5-S6-H11 -61° | 24.2 |

### OC(O)(Br)C[SiH3]

| conformer | shape | energy above the lowest (kJ/mol) |
| --- | --- | --- |
| 1 | H7-O1-C2-O3 167°; O1-C2-O3-H8 -43°; O1-C2-C5-Si6 -171° | 0.0 |
| 2 | H7-O1-C2-O3 43°; O1-C2-O3-H8 -167°; O1-C2-C5-Si6 53° | 0.2 |
| 3 | H7-O1-C2-O3 69°; O1-C2-O3-H8 -69°; O1-C2-C5-Si6 -63° | 2.7 |
| 4 | H7-O1-C2-O3 -65°; O1-C2-O3-H8 -53°; O1-C2-C5-Si6 -70° | 6.4 |
| 5 | H7-O1-C2-O3 55°; O1-C2-O3-H8 62°; O1-C2-C5-Si6 -173° | 10.5 |

### OC(O)(Br)Cc1ccco1

| conformer | shape | energy above the lowest (kJ/mol) |
| --- | --- | --- |
| 1 | H11-O1-C2-O3 -45°; O1-C2-O3-H12 -171°; O1-C2-C5-C6 -176°; C2-C5-C6-C7 125° | 0.0 |
| 2 | H11-O1-C2-O3 82°; O1-C2-O3-H12 47°; O1-C2-C5-C6 65°; C2-C5-C6-C7 116° | 9.1 |
| 3 | H11-O1-C2-O3 -48°; O1-C2-O3-H12 -74°; O1-C2-C5-C6 68°; C2-C5-C6-C7 88° | 11.8 |